**Enthalpies of isomers, computed (isolated molecules, 298.15 K)**

C4H6ClNO2Si (±0.8 kJ/mol)

isomer	enthalpy above the lowest of these (kJ/mol)
O=C1NC(=O)[C@H](Cl)[C@H]1[SiH3]	0
O=C1NC(=O)[C@@H](Cl)[C@H]1[SiH3]	1

C7H11NO4 (±2 kJ/mol)

isomer	enthalpy above the lowest of these (kJ/mol)
O=C1NC(=O)[C@H](CCO)[C@H]1CO	0
COC[C@H]1C(=O)NC(=O)[C@@H]1CO	41
CO[C@H]1C(=O)NC(=O)[C@@H]1CCO	50

C12H11F3O2 (±1.1 kJ/mol)

isomer	enthalpy above the lowest of these (kJ/mol)
C=C(/C=C/c1ccc(OC)cc1)OC(F)(F)F	0
C=C(/C=C\c1ccc(OC)cc1)OC(F)(F)F	23